Isomers, computed (gas phase, 298.15 K)

C9H17NO2Si (±0.01 eV):

isomer	ΔH relative to the lowest isomer listed (eV)
C[Si](C)(C)[C@H]1C=CCC[C@@H]1[N+](=O)[O-]	0.000
C[Si](C)(C)[C@H]1C=CCC[C@H]1[N+](=O)[O-]	0.016

C13H15F3N2O2 (±0.04 eV):

isomer	ΔH relative to the lowest isomer listed (eV)
CC(=O)c1cc(C(=O)NC(F)(F)F)nc(C(C)(C)C)c1	0.000
FC(F)(F)Oc1cccc(O[C@H]2C[C@@H]3CCC[C@@H]3N2)n1	0.770
CC(C)[C@H]1C[C@@H]1C(=O)Nc1cccc(OC(F)(F)F)n1	0.801
O=C(OCC(F)(F)F)c1ccc(CNC2CCC2)cn1	1.905

C13H15FN4O3S2 (±0.04 eV):

isomer	ΔH relative to the lowest isomer listed (eV)
COc1cncc(S(=O)(=O)Nc2nccc(SC)c2NCF)c1	0.000
NS(=O)(=O)C[C@H](/C=N/c1ccc(F)cc1CCO)c1nncs1	0.094